**Calculated conformers (isolated molecules, atoms numbered as in the SMILES, hydrogens last, ±0.1 kcal/mol)**

**C#CC/C=N/C(=O)C[C@@H]1CO1**

| conformer | shape | energy above the lowest (kcal/mol) |
| --- | --- | --- |
| 1 | C2-C3-C4-N5 128°; C4-N5-C6-O7 -54°; N5-C6-C8-C9 -164°; C6-C8-C9-C10 151° | 0.00 |
| 2 | C2-C3-C4-N5 -127°; C4-N5-C6-O7 67°; N5-C6-C8-C9 42°; C6-C8-C9-C10 131° | 0.04 |
| 3 | C2-C3-C4-N5 -129°; C4-N5-C6-O7 49°; N5-C6-C8-C9 173°; C6-C8-C9-C10 -96° | 0.06 |
| 4 | C2-C3-C4-N5 128°; C4-N5-C6-O7 -51°; N5-C6-C8-C9 -175°; C6-C8-C9-C10 -95° | 0.11 |

**C#CC/C=N\C(=O)CCCO**

| conformer | shape | energy above the lowest (kcal/mol) |
| --- | --- | --- |
| 1 | C2-C3-C4-N5 123°; C4-N5-C6-O7 78°; N5-C6-C8-C9 92°; C6-C8-C9-C10 72°; C8-C9-C10-O11 -68°; hydrogen bond O11-H···O7 2.06 Å | 0.00 |
| 2 | C2-C3-C4-N5 123°; C4-N5-C6-O7 57°; N5-C6-C8-C9 51°; C6-C8-C9-C10 75°; C8-C9-C10-O11 -59° | 0.78 |
| 3 | C2-C3-C4-N5 -136°; C4-N5-C6-O7 -54°; N5-C6-C8-C9 -45°; C6-C8-C9-C10 -73°; C8-C9-C10-O11 60° | 1.26 |
| 4 | C2-C3-C4-N5 135°; C4-N5-C6-O7 76°; N5-C6-C8-C9 -169°; C6-C8-C9-C10 71°; C8-C9-C10-O11 62° | 1.70 |
| 5 | C2-C3-C4-N5 -147°; C4-N5-C6-O7 -73°; N5-C6-C8-C9 177°; C6-C8-C9-C10 179°; C8-C9-C10-O11 -62° | 2.02 |

**C#CC/C=N/C(=O)CCN**

| conformer | shape | energy above the lowest (kcal/mol) |
| --- | --- | --- |
| 1 | C2-C3-C4-N5 129°; C4-N5-C6-O7 -56°; N5-C6-C8-C9 -177°; C6-C8-C9-N10 64°; C8-C9-N10-H19 -75° | 0.00 |
| 2 | C2-C3-C4-N5 -124°; C4-N5-C6-O7 69°; N5-C6-C8-C9 54°; C6-C8-C9-N10 53°; C8-C9-N10-H19 65° | 0.19 |
| 3 | C2-C3-C4-N5 -128°; C4-N5-C6-O7 53°; N5-C6-C8-C9 180°; C6-C8-C9-N10 67°; C8-C9-N10-H19 171° | 0.25 |
| 4 | C2-C3-C4-N5 -1°; C4-N5-C6-O7 -56°; N5-C6-C8-C9 -174°; C6-C8-C9-N10 63°; C8-C9-N10-H19 168° | 0.96 |

**C#CC/C=N\C(=O)CCN**

| conformer | shape | energy above the lowest (kcal/mol) |
| --- | --- | --- |
| 1 | C2-C3-C4-N5 155°; C4-N5-C6-O7 83°; N5-C6-C8-C9 163°; C6-C8-C9-N10 -58°; C8-C9-N10-H19 -161° | 0.00 |
| 2 | C2-C3-C4-N5 -156°; C4-N5-C6-O7 -70°; N5-C6-C8-C9 -135°; C6-C8-C9-N10 66°; C8-C9-N10-H19 73° | 0.45 |
| 3 | C2-C3-C4-N5 134°; C4-N5-C6-O7 -84°; N5-C6-C8-C9 -170°; C6-C8-C9-N10 60°; C8-C9-N10-H19 164° | 0.75 |
| 4 | C2-C3-C4-N5 141°; C4-N5-C6-O7 71°; N5-C6-C8-C9 -176°; C6-C8-C9-N10 67°; C8-C9-N10-H19 -72° | 0.92 |

**C#CC/C=N/C(=O)COC**

| conformer | shape | energy above the lowest (kcal/mol) |
| --- | --- | --- |
| 1 | C2-C3-C4-N5 128°; C4-N5-C6-O7 -48°; N5-C6-C8-O9 -176°; C6-C8-O9-C10 -76° | 0.00 |
| 2 | C2-C3-C4-N5 128°; C4-N5-C6-O7 -46°; N5-C6-C8-O9 -179°; C6-C8-O9-C10 73° | 0.18 |
| 3 | C2-C3-C4-N5 1°; C4-N5-C6-O7 46°; N5-C6-C8-O9 176°; C6-C8-O9-C10 76° | 0.91 |
| 4 | C2-C3-C4-N5 133°; C4-N5-C6-O7 -70°; N5-C6-C8-O9 -38°; C6-C8-O9-C10 177° | 1.07 |
| 5 | C2-C3-C4-N5 -129°; C4-N5-C6-O7 43°; N5-C6-C8-O9 174°; C6-C8-O9-C10 178° | 1.43 |

**C#CC/C=N\C(=O)CS**

| conformer | shape | energy above the lowest (kcal/mol) |
| --- | --- | --- |
| 1 | C2-C3-C4-N5 -129°; C4-N5-C6-O7 -72°; N5-C6-C8-S9 -76°; C6-C8-S9-H16 72° | 0.00 |
| 2 | C2-C3-C4-N5 136°; C4-N5-C6-O7 70°; N5-C6-C8-S9 73°; C6-C8-S9-H16 -72° | 0.02 |
| 3 | C2-C3-C4-N5 138°; C4-N5-C6-O7 69°; N5-C6-C8-S9 84°; C6-C8-S9-H16 70° | 0.10 |